# Effects of one substituent, computed (isolated molecules, 298.15 K, ±2 kJ/mol)

## Bond dissociation enthalpy

substituent	molecule	product	bond dissociation enthalpy (kJ/mol)
cyano	N#CC(CN)CS	N#CC([CH]S)CN + [H]	393.2
H	NCCCS	NCC[CH]S + [H]	391.9
trifluoromethyl	NCC(CS)C(F)(F)F	NCC([CH]S)C(F)(F)F + [H]	395.3
methyl	CC(CN)CS	CC([CH]S)CN + [H]	395.2
2-hydroxyethyl	NCC(CS)CCO	NCC([CH]S)CCO + [H]	396.4
methylthio	CSC(CN)CS	CSC([CH]S)CN + [H]	389.1
chloro	NCC(Cl)CS	NCC(Cl)[CH]S + [H]	393.3
2-thienyl	NCC(CS)c1cccs1	NCC([CH]S)c1cccs1 + [H]	391.8
4-chlorophenyl	NCC(CS)c1ccc(Cl)cc1	NCC([CH]S)c1ccc(Cl)cc1 + [H]	391.4

## Deprotonation enthalpy

substituent	molecule	product	deprotonation enthalpy (kJ/mol)
methylsulfonyl	CS(=O)(=O)COC(=O)c1cccc(N)c1	CS(=O)(=O)[CH-]OC(=O)c1cccc(N)c1	1509.9
methoxycarbonyl	COC(=O)COC(=O)c1cccc(N)c1	COC(=O)[CH-]OC(=O)c1cccc(N)c1	1518.2
formyl	Nc1cccc(C(=O)OCC=O)c1	Nc1cccc(C(=O)O[CH-]C=O)c1	1482.6
acetyl	CC(=O)COC(=O)c1cccc(N)c1	CC(=O)[CH-]OC(=O)c1cccc(N)c1	1493.3
nitro	Nc1cccc(C(=O)OC[N+](=O)[O-])c1	Nc1cccc(C(=O)O[CH-][N+](=O)[O-])c1	1468.8
carboxy	Nc1cccc(C(=O)OCC(=O)O)c1	Nc1cccc(C(=O)O[CH-]C(=O)O)c1	1505.4
carbamoyl	NC(=O)COC(=O)c1cccc(N)c1	NC(=O)[CH-]OC(=O)c1cccc(N)c1	1532.9
cyano	N#CCOC(=O)c1cccc(N)c1	N#C[CH-]OC(=O)c1cccc(N)c1	1515.5

## Hydration of the carbonyl group with O

substituent	molecule	product	reaction enthalpy (kJ/mol)
cyclopropyl	NCC(=O)C1CC1	NCC(O)(O)C1CC1	-26.0
methyl	CC(=O)CN	CC(O)(O)CN	-36.1
chloromethyl	NCC(=O)CCl	NCC(O)(O)CCl	-47.5
phenyl	NCC(=O)c1ccccc1	NCC(O)(O)c1ccccc1	-29.4
allyl	C=CCC(=O)CN	C=CCC(O)(O)CN	-41.9
carboxy	NCC(=O)C(=O)O	NCC(O)(O)C(=O)O	-53.8
H	NCC=O	NCC(O)O	-41.9